Vibrations (calculated, gas phase, harmonic):

**C=C[C@@H](C#N)C[C@H](C=C)[C@@H]1CO1, C10H13NO**

Harmonic vibrations (cm^-1): 34, 59, 69, 83, 105, 137, 163, 202, 236, 270, 284, 340, 392, 412, 460, 545, 593, 627, 673, 710, 785, 811, 886, 899, 950, 954, 956, 989, 994, 1015, 1032, 1038, 1065, 1100, 1112, 1143, 1164, 1167, 1181, 1236, 1265, 1290, 1312, 1325, 1331, 1347, 1376, 1385, 1438, 1456, 1470, 1492, 1534, 1691, 1694, 2291, 3035, 3039, 3047, 3093, 3117, 3122, 3140, 3151, 3152, 3166, 3214, 3236, 3247
Zero-point energy: 546 kJ/mol
Entropy at 298.15 K (vibrations below 60 cm^-1 counted as 60): 473.3 J/(mol K)
Rotational constants (GHz): 1.563, 0.530, 0.468

**N[C@H]1CC[C@H](CC(=O)O)CC1, C8H15NO2**

Harmonic vibrations (cm^-1): 35, 65, 89, 150, 228, 247, 265, 279, 313, 344, 417, 444, 482, 497, 529, 616, 643, 666, 796, 802, 850, 880, 889, 917, 942, 976, 984, 1044, 1067, 1092, 1101, 1130, 1136, 1145, 1175, 1212, 1238, 1280, 1283, 1288, 1297, 1340, 1348, 1349, 1352, 1389, 1406, 1417, 1428, 1432, 1465, 1487, 1492, 1497, 1507, 1655, 1816, 2937, 3005, 3008, 3024, 3028, 3036, 3039, 3063, 3072, 3076, 3086, 3089, 3491, 3577, 3769
Zero-point energy: 607 kJ/mol
Entropy at 298.15 K (vibrations below 60 cm^-1 counted as 60): 431.7 J/(mol K)
Rotational constants (GHz): 2.904, 0.504, 0.463

**CC(C)(C)c1ncn(C(=O)O)c1C(=O)O, C9H12N2O4**

Harmonic vibrations (cm^-1): 25, 47, 80, 103, 177, 186, 213, 227, 230, 255, 276, 317, 324, 339, 369, 394, 410, 438, 471, 552, 580, 590, 616, 677, 741, 755, 768, 779, 797, 852, 927, 948, 953, 956, 971, 990, 1052, 1060, 1112, 1178, 1210, 1247, 1254, 1257, 1284, 1314, 1340, 1382, 1400, 1403, 1432, 1451, 1483, 1484, 1491, 1497, 1511, 1514, 1523, 1535, 1555, 1712, 1866, 3040, 3041, 3046, 3070, 3106, 3108, 3124, 3140, 3169, 3170, 3291, 3758
Zero-point energy: 562 kJ/mol
Entropy at 298.15 K (vibrations below 60 cm^-1 counted as 60): 490.0 J/(mol K)
Rotational constants (GHz): 1.027, 0.469, 0.347

**C/C(=N/c1ccc(CN)cc1)NC(=O)[C@@]1(F)N[C@@H]1F, C12H14F2N4O**

Harmonic vibrations (cm^-1): 14, 23, 33, 45, 49, 90, 105, 122, 151, 185, 214, 228, 230, 254, 269, 293, 338, 362, 396, 415, 451, 471, 482, 506, 528, 575, 609, 625, 656, 673, 702, 720, 751, 777, 815, 843, 851, 855, 875, 878, 883, 962, 990, 991, 1003, 1022, 1036, 1055, 1067, 1070, 1118, 1121, 1142, 1179, 1189, 1202, 1238, 1241, 1254, 1286, 1302, 1313, 1317, 1348, 1362, 1422, 1427, 1447, 1471, 1476, 1486, 1516, 1540, 1555, 1616, 1654, 1663, 1724, 1764, 2994, 3054, 3067, 3140, 3170, 3176, 3189, 3189, 3196, 3204, 3502, 3526, 3556, 3592
Zero-point energy: 679 kJ/mol
Entropy at 298.15 K (vibrations below 60 cm^-1 counted as 60): 577.6 J/(mol K)
Rotational constants (GHz): 0.498, 0.224, 0.169